Calculated heats of reaction (gas phase, 298.15 K, ±0.8 kcal/mol)

reaction	heat of reaction (kcal/mol)	Gibbs energy of reaction (kcal/mol)
C=C(C=CS)c1cccs1 + hydrogen, [H][H] ⇌ C=C(CCS)c1cccs1	-26.6	-17.8
C=C(C=CS)c1cccs1 + hydrogen, [H][H] ⇌ CC(C=CS)c1cccs1	-24.2	-15.8
C=C(C=CS)c1cccs1 + methane, C ⇌ 2-vinylthiophene, C=Cc1cccs1 + CC=CS	6.8	4.1
C=C(C=CS)c1cccs1 + methane, C ⇌ C=CC=CS + 2-methylthiophene, Cc1cccs1	5.5	2.6
O=Cc1ccc2c(C(F)(F)F)c[nH]c2c1 + nitric acid, O[N+](=O)[O-] ⇌ O=Cc1ccc2c(C(F)(F)F)c([N+](=O)[O-])[nH]c2c1 + water, O	-21.7	-19.9
O=Cc1ccc2c(C(F)(F)F)c[nH]c2c1 + hydroxylamine, NO ⇌ ON=Cc1ccc2c(C(F)(F)F)c[nH]c2c1 + water, O	-11.9	-10.6
O=Cc1ccc2c(C(F)(F)F)c[nH]c2c1 + methanol, CO ⇌ COC(O)c1ccc2c(C(F)(F)F)c[nH]c2c1	-7.8	4.9
O=Cc1ccc2c(C(F)(F)F)c[nH]c2c1 + hydrogen peroxide, OO ⇌ O=C(O)c1ccc2c(C(F)(F)F)c[nH]c2c1 + water, O	-87.0	-85.6
CN(C)C(C)(C)CC#N + chlorine, ClCl ⇌ CN(CCl)C(C)(C)CC#N + hydrogen chloride, Cl	-34.9	-34.5
CN(C)C(C)(C)CC#N + methane, C ⇌ hydrogen cyanide, C#N + CCC(C)(C)N(C)C	11.1	10.6
CN(C)C(C)(C)CC#N + water, O ⇌ CN(C)C(C)(C)CC(N)=O	-18.8	-6.8
CN(C)C(C)(C)CC#N + chlorine, ClCl ⇌ CN(C)C(C)(CCl)CC#N + hydrogen chloride, Cl	-27.3	-26.6
NCCC(=O)Nc1ccccc1 + water, O ⇌ NCCC(=O)O + aniline, Nc1ccccc1	3.5	1.5
NCCC(=O)Nc1ccccc1 + chlorine, ClCl ⇌ NCCC(=O)Nc1ccccc1Cl + hydrogen chloride, Cl	-29.8	-29.0
NCCC(=O)Nc1ccccc1 + methane, C ⇌ CCCN + O=CNc1ccccc1	12.0	9.2
NCCC(=O)Nc1ccccc1 + nitric acid, O[N+](=O)[O-] ⇌ NCCC(=O)Nc1ccc([N+](=O)[O-])cc1 + water, O	-32.1	-30.5
c1ccc(Cc2cc(C3CO3)[nH]n2)cc1 + nitric acid, O[N+](=O)[O-] ⇌ O=[N+]([O-])c1cccc(Cc2cc(C3CO3)[nH]n2)c1 + water, O	-31.3	-29.4
c1ccc(Cc2cc(C3CO3)[nH]n2)cc1 + nitric acid, O[N+](=O)[O-] ⇌ O=[N+]([O-])c1c(Cc2ccccc2)n[nH]c1C1CO1 + water, O	-30.3	-28.1
c1ccc(Cc2cc(C3CO3)[nH]n2)cc1 + water, O ⇌ OCC(O)c1cc(Cc2ccccc2)n[nH]1	-23.6	-12.4
c1ccc(Cc2cc(C3CO3)[nH]n2)cc1 + chlorine, ClCl ⇌ Clc1ccccc1Cc1cc(C2CO2)[nH]n1 + hydrogen chloride, Cl	-30.0	-29.0
Cc1snnc1S(=O)(=O)C1CNCNc2oc(C(N)=O)nc21 + chlorine, ClCl ⇌ Cc1snnc1S(=O)(=O)C1CNC(Cl)Nc2oc(C(N)=O)nc21 + hydrogen chloride, Cl	-29.7	-29.4
Cc1snnc1S(=O)(=O)C1CNCNc2oc(C(N)=O)nc21 + chlorine, ClCl ⇌ Cc1snnc1S(=O)(=O)C1(Cl)CNCNc2oc(C(N)=O)nc21 + hydrogen chloride, Cl	-23.5	-23.1
Cc1snnc1S(=O)(=O)C1CNCNc2oc(C(N)=O)nc21 + methane, C ⇌ Cc1nc2c(o1)NCNCC2S(=O)(=O)c1nnsc1C + formamide, NC=O	7.5	4.8
Cc1snnc1S(=O)(=O)C1CNCNc2oc(C(N)=O)nc21 + water, O ⇌ Cc1snnc1S(=O)(=O)C1CNCNc2oc(C(=O)O)nc21 + ammonia, N	3.4	3.5
CC(=O)C=Cc1ccc(C)cc1 + hydrogen bromide, Br ⇌ CC(=O)CC(Br)c1ccc(C)cc1	-12.1	-1.1
CC(=O)C=Cc1ccc(C)cc1 + chlorine, ClCl ⇌ Cc1ccc(C=CC(=O)CCl)cc1 + hydrogen chloride, Cl	-24.9	-24.4
CC(=O)C=Cc1ccc(C)cc1 + hydrogen chloride, Cl ⇌ CC(=O)CC(Cl)c1ccc(C)cc1	-10.0	0.9
CC(=O)C=Cc1ccc(C)cc1 + chlorine, ClCl ⇌ CC(=O)C=Cc1ccc(C)cc1Cl + hydrogen chloride, Cl	-28.8	-28.2
Oc1ccc2ccccc2c1C(F)(F)F + nitric acid, O[N+](=O)[O-] ⇌ O=[N+]([O-])c1cc2ccccc2c(C(F)(F)F)c1O + water, O	-27.0	-25.2
Oc1ccc2ccccc2c1C(F)(F)F + chlorine, ClCl ⇌ Oc1ccc2cc(Cl)ccc2c1C(F)(F)F + hydrogen chloride, Cl	-29.1	-28.6
Oc1ccc2ccccc2c1C(F)(F)F + nitric acid, O[N+](=O)[O-] ⇌ O=[N+]([O-])c1cc(O)c(C(F)(F)F)c2ccccc12 + water, O	-24.2	-22.8
Oc1ccc2ccccc2c1C(F)(F)F + methane, C ⇌ Cc1c(O)ccc2ccccc12 + fluoroform, FC(F)F	3.3	0.9